Computed proton affinities (isolated molecules, 298.15 K, ±0.6 kcal/mol):

**CC(=O)Oc1cc2cccc(C(=O)O)c2[nH]1**

ion formed: atom; proton affinity (kcal/mol)
CC(=O)Oc1cc2cccc(C(O)=[OH+])c2[nH]1: O; 204.0
CC(=[OH+])Oc1cc2cccc(C(=O)O)c2[nH]1: O; 197.3

**C=CN1CCC(Cl)CC1**

C=C[NH+]1CCC(Cl)CC1: N; 221.0

**dimethoxyphosphoryloxybenzene, COP(=O)(OC)Oc1ccccc1**

COP(=[OH+])(OC)Oc1ccccc1: O; 212.7
COP(=O)(Oc1ccccc1)[OH+]C: O; 184.1
COP(=O)(OC)[OH+]c1ccccc1: O; 183.2

**CC(=O)Oc1cscc1C(F)(F)F**

CC(=[OH+])Oc1cscc1C(F)(F)F: O; 193.2

**CSc1ccnc(F)n1**

CSc1cc[nH+]c(F)n1: N; 213.6
CSc1ccnc(F)[nH+]1: N; 207.1
C[SH+]c1ccnc(F)n1: S; 184.8

**OB(O)C1CCCCCC2NCNC21**

OB(O)C1CCCCCC2NC[NH2+]C21: N; 232.2
OB(O)C1CCCCCC2[NH2+]CNC21: N; 226.5
OB([OH2+])C1CCCCCC2NCNC21: O; 191.5

**O=C(O)C1CN(Br)CCO1**

O=C(O)C1C[NH+](Br)CCO1: N; 214.2
OC(=[OH+])C1CN(Br)CCO1: O; 195.7
O=C(O)C1CN(Br)CC[OH+]1: O; 191.7
O=C([OH2+])C1CN(Br)CCO1: O; 175.6

**CCc1ccc2c(O)c[nH]c2c1**

CCc1ccc2c([OH2+])c[nH]c2c1: O; 184.9

**O=C(O)CC=CCl**

OC(=[OH+])CC=CCl: O; 194.0

**COCC(N)(C#N)Cc1ccc(C)cc1**

COCC([NH3+])(C#N)Cc1ccc(C)cc1: N; 218.3
COCC(N)(C#[NH+])Cc1ccc(C)cc1: N; 200.3

**CC(C)(C)CC(=O)CC(=O)N=[N+]=[N-]**

CC(C)(C)CC(=[OH+])CC(=O)N=[N+]=[N-]: O; 209.6
CC(C)(C)CC(=O)CC(=[OH+])N=[N+]=[N-]: O; 209.5